**Geometry and vibrations, computed (isolated molecules, Å, at the energy minimum)**

O=C1[C@H](Br)CC[C@H]1c1cccs1, C9H9BrOS:

21
O=C1[C@H](Br)CC[C@H]1c1cccs1 C9H9BrOS
C 1.790 0.391 -0.039
O -1.234 2.280 0.151
H 0.937 -0.523 1.723
H 2.496 1.188 -0.270
C -0.239 1.631 0.331
C -1.812 -0.575 -0.876
C -2.306 -1.886 -1.119
H 2.223 -0.547 -0.381
C -1.306 -2.799 -1.284
Br 1.556 3.240 1.748
C 0.435 0.703 -0.686
C -0.444 -0.513 -0.862
H -3.354 -2.137 -1.164
H -1.389 -3.856 -1.471
H -2.435 0.293 -0.725
H -0.094 1.555 2.511
C 0.550 1.567 1.640
H 0.531 1.226 -1.637
C 1.486 0.386 1.463
H 2.371 0.447 2.090
S 0.237 -2.072 -1.146

Frequencies (harmonic, cm-1): 25, 34, 87, 118, 162, 216, 256, 303, 373, 444, 480, 548, 563, 581, 635, 649, 670, 710, 763, 803, 820, 863, 870, 881, 918, 928, 1000, 1011, 1059, 1075, 1098, 1123, 1160, 1168, 1199, 1221, 1254, 1271, 1297, 1305, 1347, 1354, 1386, 1477, 1485, 1506, 1569, 1804, 3042, 3067, 3076, 3122, 3132, 3155, 3216, 3229, 3256
Zero-point energy: 100.3 kcal/mol
Entropy at 298.15 K (vibrations below 60 cm^-1 counted as 60): 441.9 J/(mol K)
Rotational constants (GHz): 1.798, 0.299, 0.271

C#C/C=C/C=C/C=C\C(F)F, C9H8F2:

19
C#C/C=C/C=C/C=C\C(F)F C9H8F2
H 1.764 0.040 0.760
H -0.907 -0.200 -0.704
C 0.153 -0.342 -0.538
F -0.973 -1.025 -4.361
C -0.915 -1.600 -3.127
H -1.106 1.057 1.395
C -0.809 2.777 4.502
H 1.173 -2.155 -3.306
C -0.047 0.911 1.567
C -0.211 2.152 3.659
C 0.491 -1.630 -2.651
H 1.989 -1.173 -1.286
H -1.609 -1.068 -2.481
C 0.934 -1.074 -1.513
H -1.343 3.327 5.237
F -1.379 -2.873 -3.275
H 1.575 1.279 2.859
C 0.516 1.421 2.682
C 0.703 0.175 0.580

Frequencies (harmonic, cm-1): 24, 55, 69, 81, 141, 200, 210, 221, 318, 351, 389, 452, 456, 550, 551, 579, 622, 657, 682, 779, 836, 891, 947, 991, 1003, 1022, 1035, 1085, 1133, 1158, 1187, 1237, 1265, 1319, 1329, 1334, 1371, 1388, 1468, 1623, 1664, 1696, 2154, 3127, 3148, 3158, 3162, 3172, 3176, 3195, 3462
Zero-point energy: 88.8 kcal/mol
Entropy at 298.15 K (vibrations below 60 cm^-1 counted as 60): 450.0 J/(mol K)
Rotational constants (GHz): 3.525, 0.282, 0.274